Reaction energies, computed (isolated molecules, 298.15 K, from a machine-learned potential, ±2 kJ/mol)

reaction: ΔH (kJ/mol); Gibbs energy of reaction (kJ/mol)
- NC(CS)CCO + ClCl (chlorine) = NC(CS)CC(O)Cl + Cl (hydrogen chloride): -152; -148
- NC(CS)CCO + C (methane) = CCCO (1-propanol) + NCCS: 35; 22